# Conformers (calculated, gas phase, atoms numbered as in the SMILES, hydrogens last, ±0.4 kJ/mol)

## CS(=O)(=O)[C@@H]1CCCc2cc(Oc3ccccc3)ccc21

| conformer | shape | energy above the lowest (kJ/mol) |
| --- | --- | --- |
| 1 | C1-S2-C5-C6 90°; C10-C11-O12-C13 -16°; C11-O12-C13-C14 116° | 0.00 |
| 2 | C1-S2-C5-C6 91°; C10-C11-O12-C13 151°; C11-O12-C13-C14 136° | 0.12 |
| 3 | C1-S2-C5-C6 91°; C10-C11-O12-C13 -162°; C11-O12-C13-C14 -121° | 0.15 |
| 4 | C1-S2-C5-C6 78°; C10-C11-O12-C13 -38°; C11-O12-C13-C14 -41° | 1.36 |
| 5 | C1-S2-C5-C6 -169°; C10-C11-O12-C13 148°; C11-O12-C13-C14 137° | 3.69 |

## CS(=O)(=O)[C@@H]1CCCc2cccc(/N=C(/Cl)[C@@H]3CCC[C@@H](Br)S3)c21

| conformer | shape | energy above the lowest (kJ/mol) |
| --- | --- | --- |
| 1 | C1-S2-C5-C6 -167°; C12-C13-N14-C15 -46°; N14-C15-C17-C18 -129°; C15 on C17 equatorial; Br22 on C21 axial | 0.00 |
| 2 | C1-S2-C5-C6 180°; C12-C13-N14-C15 88°; N14-C15-C17-C18 -138°; C15 on C17 axial; Br22 on C21 equatorial | 7.76 |
| 3 | C1-S2-C5-C6 -161°; C12-C13-N14-C15 92°; N14-C15-C17-C18 -123°; C15 on C17 axial; Br22 on C21 equatorial | 9.82 |
| 4 | C1-S2-C5-C6 180°; C12-C13-N14-C15 90°; N14-C15-C17-C18 -116° | 12.46 |
| 5 | C1-S2-C5-C6 -161°; C12-C13-N14-C15 -57°; N14-C15-C17-C18 110°; C15 on C17 equatorial; Br22 on C21 axial | 15.16 |

## CS(=O)(=O)[C@@H]1CCCc2cccc(/N=C(/Cl)[C@@H]3CCC[C@H](Br)S3)c21

| conformer | shape | energy above the lowest (kJ/mol) |
| --- | --- | --- |
| 1 | C1-S2-C5-C6 -103°; C12-C13-N14-C15 -57°; N14-C15-C17-C18 -130°; C15 on C17 equatorial; Br22 on C21 equatorial | 0.00 |
| 2 | C1-S2-C5-C6 -104°; C12-C13-N14-C15 -60°; N14-C15-C17-C18 -132° | 11.22 |
| 3 | C1-S2-C5-C6 -161°; C12-C13-N14-C15 78°; N14-C15-C17-C18 -167°; C15 on C17 axial; Br22 on C21 axial | 15.76 |
| 4 | C1-S2-C5-C6 -180°; C12-C13-N14-C15 77°; N14-C15-C17-C18 33°; C15 on C17 equatorial; Br22 on C21 equatorial | 23.42 |
| 5 | C1-S2-C5-C6 -71°; C12-C13-N14-C15 92°; N14-C15-C17-C18 -134°; C15 on C17 equatorial; Br22 on C21 equatorial | 24.00 |

## CS(=O)(=O)[C@@H]1CCCc2cccc(/N=C(\Cl)[C@@H]3CCC[C@@H](Br)S3)c21

| conformer | shape | energy above the lowest (kJ/mol) |
| --- | --- | --- |
| 1 | C1-S2-C5-C6 99°; C12-C13-N14-C15 -64°; N14-C15-C17-C18 116°; C15 on C17 equatorial; Br22 on C21 axial | 0.00 |
| 2 | C1-S2-C5-C6 -162°; C12-C13-N14-C15 104°; N14-C15-C17-C18 21°; C15 on C17 equatorial; Br22 on C21 axial | 8.27 |
| 3 | C1-S2-C5-C6 -169°; C12-C13-N14-C15 -55°; N14-C15-C17-C18 12°; C15 on C17 equatorial; Br22 on C21 axial | 12.49 |
| 4 | C1-S2-C5-C6 74°; C12-C13-N14-C15 -60°; N14-C15-C17-C18 26°; C15 on C17 axial; Br22 on C21 equatorial | 12.83 |
| 5 | C1-S2-C5-C6 -168°; C12-C13-N14-C15 71°; N14-C15-C17-C18 -117°; C15 on C17 equatorial; Br22 on C21 axial | 15.07 |

## CS(=O)(=O)[C@@H]1CCCc2scc(C(F)F)c21

| conformer | shape | energy above the lowest (kJ/mol) |
| --- | --- | --- |
| 1 | C1-S2-C5-C6 -76°; C11-C12-C13-F14 18° | 0.00 |
| 2 | C1-S2-C5-C6 89°; C11-C12-C13-F14 122° | 1.74 |
| 3 | C1-S2-C5-C6 -63°; C11-C12-C13-F14 133° | 6.59 |
| 4 | C1-S2-C5-C6 100°; C11-C12-C13-F14 -75° | 9.30 |

## CS(=O)(=O)[C@@H]1CCN(COc2csnn2)C[C@@H](C(N)=O)C1

| conformer | shape | energy above the lowest (kJ/mol) |
| --- | --- | --- |
| 1 | C1-S2-C5-C6 -62°; C7-N8-C9-O10 -87°; N8-C9-O10-C11 85°; C9-O10-C11-C12 -168°; C16-C17-C18-N19 118°; hydrogen bond N19-H···O3 2.10 Å | 0.00 |
| 2 | C1-S2-C5-C6 -64°; C7-N8-C9-O10 -74°; N8-C9-O10-C11 91°; C9-O10-C11-C12 -172°; C16-C17-C18-N19 142° | 2.14 |
| 3 | C1-S2-C5-C6 -82°; C7-N8-C9-O10 72°; N8-C9-O10-C11 61°; C9-O10-C11-C12 -161°; C16-C17-C18-N19 -164°; hydrogen bond N19-H···O4 2.13 Å | 5.09 |
| 4 | C1-S2-C5-C6 -83°; C7-N8-C9-O10 71°; N8-C9-O10-C11 -174°; C9-O10-C11-C12 172°; C16-C17-C18-N19 -159°; hydrogen bond N19-H···O4 2.16 Å | 14.25 |
| 5 | C1-S2-C5-C6 -176°; C7-N8-C9-O10 67°; N8-C9-O10-C11 180°; C9-O10-C11-C12 -179°; C16-C17-C18-N19 -142° | 15.57 |